# Computed conformers of OC(O)(Cl)CCF (isolated molecules, atoms numbered as in the SMILES, hydrogens last, machine-learned potential, ±0.1 kcal/mol)

conformer: shape | ΔE (kcal/mol)
1: H8-O1-C2-O3 168°; O1-C2-O3-H9 44°; O1-C2-C5-C6 -64°; C2-C5-C6-F7 57° | 0.00
2: H8-O1-C2-O3 80°; O1-C2-O3-H9 48°; O1-C2-C5-C6 69°; C2-C5-C6-F7 -61° | 1.29
3: H8-O1-C2-O3 -57°; O1-C2-O3-H9 85°; O1-C2-C5-C6 -52°; C2-C5-C6-F7 -177° | 3.20
4: H8-O1-C2-O3 -56°; O1-C2-O3-H9 -61°; O1-C2-C5-C6 -57°; C2-C5-C6-F7 178° | 3.91